Bond lengths and angles, computed (gas phase, atoms numbered as in the SMILES, hydrogens last):

Cc1nc([C@@](O)(Cl)[Si](C)(C)C)c(C)o1:

| bond | length (Å) |
| --- | --- |
| C1-C2 | 1.480 |
| C2:N3 | 1.291 |
| N3:C4 | 1.396 |
| C4-C5 | 1.497 |
| C5-O6 | 1.389 |
| C5-Cl7 | 1.851 |
| C5-Si8 | 1.915 |
| Si8-C9 | 1.864 |
| Si8-C10 | 1.864 |
| Si8-C11 | 1.858 |
| C4:C12 | 1.355 |
| C12-C13 | 1.479 |
| C12:O14 | 1.376 |
| O14:C2 | 1.351 |

| angle | value (degrees) |
| --- | --- |
| C1-C2-N3 | 128.6 |
| C1-C2-O14 | 117.9 |
| N3-C2-O14 | 113.6 |
| C2-N3-C4 | 104.9 |
| N3-C4-C5 | 118.1 |
| N3-C4-C12 | 109.0 |
| C5-C4-C12 | 132.8 |
| C4-C5-O6 | 110.1 |
| C4-C5-Cl7 | 107.6 |
| C4-C5-Si8 | 116.2 |
| O6-C5-Cl7 | 109.2 |
| O6-C5-Si8 | 106.0 |
| Cl7-C5-Si8 | 107.6 |
| C5-Si8-C9 | 105.2 |

N#Cc1ccc(CCc2ccc(F)cc2)cc1:

| bond | length (Å) |
| --- | --- |
| N1#C2 | 1.158 |
| C2-C3 | 1.434 |
| C3:C4 | 1.395 |
| C4:C5 | 1.387 |
| C5:C6 | 1.395 |
| C6-C7 | 1.502 |
| C7-C8 | 1.540 |
| C8-C9 | 1.503 |
| C9:C10 | 1.395 |
| C10:C11 | 1.390 |
| C11:C12 | 1.383 |
| C12-F13 | 1.343 |
| C12:C14 | 1.382 |
| C14:C15 | 1.391 |
| C6:C16 | 1.396 |
| C16:C17 | 1.387 |
| C17:C3 | 1.396 |
| C15:C9 | 1.394 |

| angle | value (degrees) |
| --- | --- |
| N1-C2-C3 | 179.9 |
| C2-C3-C4 | 120.0 |
| C2-C3-C17 | 119.9 |
| C4-C3-C17 | 120.1 |
| C3-C4-C5 | 119.6 |
| C4-C5-C6 | 121.0 |
| C5-C6-C7 | 120.9 |
| C5-C6-C16 | 118.7 |
| C7-C6-C16 | 120.4 |
| C6-C7-C8 | 112.0 |
| C7-C8-C9 | 112.2 |
| C8-C9-C10 | 120.4 |
| C8-C9-C15 | 121.0 |
| C10-C9-C15 | 118.5 |

CC(=O)C[C@@H]1CCC1=O:

| bond | length (Å) |
| --- | --- |
| C1-C2 | 1.505 |
| C2=O3 | 1.212 |
| C2-C4 | 1.514 |
| C4-C5 | 1.514 |
| C5-C6 | 1.556 |
| C6-C7 | 1.554 |
| C7-C8 | 1.526 |
| C8=O9 | 1.198 |
| C8-C5 | 1.534 |

| angle | value (degrees) |
| --- | --- |
| C1-C2-O3 | 122.0 |
| C1-C2-C4 | 116.5 |
| O3-C2-C4 | 121.5 |
| C2-C4-C5 | 113.3 |
| C4-C5-C6 | 121.0 |
| C4-C5-C8 | 116.9 |
| C6-C5-C8 | 87.8 |
| C5-C6-C7 | 90.7 |
| C6-C7-C8 | 88.1 |
| C7-C8-O9 | 134.7 |
| C7-C8-C5 | 92.6 |
| O9-C8-C5 | 132.7 |